# Bond dissociation enthalpy by substituent (calculated, isolated molecules, 298.15 K, ±0.5 kcal/mol)

substituent: molecule, product, bond dissociation enthalpy (kcal/mol)
aminomethyl: NCc1ccc(O[N+](=O)[O-])cc1, NCc1[c]cc(O[N+](=O)[O-])cc1 + [H], 113.0
phenyl: O=[N+]([O-])Oc1ccc(-c2ccccc2)cc1, O=[N+]([O-])Oc1c[c]c(-c2ccccc2)cc1 + [H], 113.1
methoxycarbonyl: COC(=O)c1ccc(O[N+](=O)[O-])cc1, COC(=O)c1[c]cc(O[N+](=O)[O-])cc1 + [H], 114.2
H: O=[N+]([O-])Oc1ccccc1 (nitrooxybenzene), O=[N+]([O-])Oc1c[c]ccc1 + [H], 113.3
mercapto: O=[N+]([O-])Oc1ccc(S)cc1, O=[N+]([O-])Oc1c[c]c(S)cc1 + [H], 113.3
trifluoromethyl: O=[N+]([O-])Oc1ccc(C(F)(F)F)cc1, O=[N+]([O-])Oc1c[c]c(C(F)(F)F)cc1 + [H], 114.7
methoxy: COc1ccc(O[N+](=O)[O-])cc1, COc1[c]cc(O[N+](=O)[O-])cc1 + [H], 113.0
formyl: O=Cc1ccc(O[N+](=O)[O-])cc1, O=Cc1[c]cc(O[N+](=O)[O-])cc1 + [H], 113.9

bromo: O=C(O)c1cc(Br)[nH]n1, O=C(O)C1=N[N]C(Br)=C1 + [H], 106.1
acetyl: CC(=O)c1cc(C(=O)O)n[nH]1, CC(=O)C1=CC(C(=O)O)=N[N]1 + [H], 113.4
H: O=C(O)c1cc[nH]n1, O=C(O)C1=N[N]C=C1 + [H], 111.3
isopropyl: CC(C)c1cc(C(=O)O)n[nH]1, CC(C)C1=CC(C(=O)O)=N[N]1 + [H], 106.9
fluoro: O=C(O)c1cc(F)[nH]n1, O=C(O)C1=N[N]C(F)=C1 + [H], 104.0
acetamido: CC(=O)Nc1cc(C(=O)O)n[nH]1, CC(=O)NC1=CC(C(=O)O)=N[N]1 + [H], 101.5
aminomethyl: NCc1cc(C(=O)O)n[nH]1, NCC1=CC(C(=O)O)=N[N]1 + [H], 110.3
mercapto: O=C(O)c1cc(S)[nH]n1, O=C(O)C1=N[N]C(S)=C1 + [H], 99.4
trifluoromethyl: O=C(O)c1cc(C(F)(F)F)[nH]n1, O=C(O)C1=N[N]C(C(F)(F)F)=C1 + [H], 112.5
phenyl: O=C(O)c1cc(-c2ccccc2)[nH]n1, O=C(O)C1=N[N]C(c2ccccc2)=C1 + [H], 102.6
methoxy: COc1cc(C(=O)O)n[nH]1, COC1=CC(C(=O)O)=N[N]1 + [H], 97.2
ethynyl: C#Cc1cc(C(=O)O)n[nH]1, C#CC1=CC(C(=O)O)=N[N]1 + [H], 106.5

2-oxopropyl: COP(=O)(O)OCCC(C)=O, COP([O])(=O)OCCC(C)=O + [H], 118.6
allyl: C=CCCOP(=O)(O)OC, C=CCCOP([O])(=O)OC + [H], 115.6
4-methoxyphenyl: COc1ccc(COP(=O)(O)OC)cc1, COc1ccc(COP([O])(=O)OC)cc1 + [H], 114.3
methoxy: COCOP(=O)(O)OC, COCOP([O])(=O)OC + [H], 114.5
benzyl: COP(=O)(O)OCCc1ccccc1, COP([O])(=O)OCCc1ccccc1 + [H], 115.6
propargyl: C#CCCOP(=O)(O)OC, C#CCCOP([O])(=O)OC + [H], 114.2
phenoxy: COP(=O)(O)OCOc1ccccc1, COP([O])(=O)OCOc1ccccc1 + [H], 115.4
4-chlorophenyl: COP(=O)(O)OCc1ccc(Cl)cc1, COP([O])(=O)OCc1ccc(Cl)cc1 + [H], 115.1
methylthio: COP(=O)(O)OCSC, COP([O])(=O)OCSC + [H], 116.2
4-fluorophenyl: COP(=O)(O)OCc1ccc(F)cc1, COP([O])(=O)OCc1ccc(F)cc1 + [H], 114.3
acetamido: COP(=O)(O)OCNC(C)=O, COP([O])(=O)OCNC(C)=O + [H], 116.7
methoxymethyl: COCCOP(=O)(O)OC, COCCOP([O])(=O)OC + [H], 116.8